Proton affinities of CC(=O)Nc1ncc(C)cn1, computed (gas phase, 298.15 K, machine-learned potential, ±0.02 eV):

{"ion_formed": "CC(=O)Nc1ncc(C)c[nH+]1", "atom": "N", "proton_affinity_ev": 9.959}
{"ion_formed": "CC(=[OH+])Nc1ncc(C)cn1", "atom": "O", "proton_affinity_ev": 9.761}